**Effects of one substituent, calculated (isolated molecules, 298.15 K, machine-learned potential, ±2 kJ/mol)**

Bond dissociation enthalpy:

substituent: molecule | product | bond dissociation enthalpy (kJ/mol)
- vinyl: C=CC1CCN(NC(C)=O)C(=O)C1 | C=CC1[CH]C(=O)N(NC(C)=O)CC1 + [H] | 395.8
- acetyl: CC(=O)NN1CCC(C(C)=O)CC1=O | CC(=O)NN1CCC(C(C)=O)[CH]C1=O + [H] | 391.4
- carbamoyl: CC(=O)NN1CCC(C(N)=O)CC1=O | CC(=O)NN1CCC(C(N)=O)[CH]C1=O + [H] | 389.5
- dimethylamino: CC(=O)NN1CCC(N(C)C)CC1=O | CC(=O)NN1CCC(N(C)C)[CH]C1=O + [H] | 392.9
- methoxycarbonyl: COC(=O)C1CCN(NC(C)=O)C(=O)C1 | COC(=O)C1[CH]C(=O)N(NC(C)=O)CC1 + [H] | 398.7
- hydroxy: CC(=O)NN1CCC(O)CC1=O | CC(=O)NN1CCC(O)[CH]C1=O + [H] | 407.4
- H: CC(=O)NN1CCCCC1=O | CC(=O)NN1CCC[CH]C1=O + [H] | 392.4
- carboxy: CC(=O)NN1CCC(C(=O)O)CC1=O | CC(=O)NN1CCC(C(=O)O)[CH]C1=O + [H] | 398.9
- benzyl: CC(=O)NN1CCC(Cc2ccccc2)CC1=O | CC(=O)NN1CCC(Cc2ccccc2)[CH]C1=O + [H] | 394.0
- acetamido: CC(=O)NC1CCN(NC(C)=O)C(=O)C1 | CC(=O)NC1[CH]C(=O)N(NC(C)=O)CC1 + [H] | 405.6
- methylsulfonyl: CC(=O)NN1CCC(S(C)(=O)=O)CC1=O | CC(=O)NN1CCC(S(C)(=O)=O)[CH]C1=O + [H] | 391.4
- methylthio: CSC1CCN(NC(C)=O)C(=O)C1 | CSC1[CH]C(=O)N(NC(C)=O)CC1 + [H] | 392.7
- isopropyl: CC(=O)NN1CCC(C(C)C)CC1=O | CC(=O)NN1CCC(C(C)C)[CH]C1=O + [H] | 392.5
- methoxy: COC1CCN(NC(C)=O)C(=O)C1 | COC1[CH]C(=O)N(NC(C)=O)CC1 + [H] | 400.6
- ethynyl: C#CC1CCN(NC(C)=O)C(=O)C1 | C#CC1[CH]C(=O)N(NC(C)=O)CC1 + [H] | 399.1
- fluoro: CC(=O)NN1CCC(F)CC1=O | CC(=O)NN1CCC(F)[CH]C1=O + [H] | 403.4
- chloro: CC(=O)NN1CCC(Cl)CC1=O | CC(=O)NN1CCC(Cl)[CH]C1=O + [H] | 394.7
- ethyl: CCC1CCN(NC(C)=O)C(=O)C1 | CCC1[CH]C(=O)N(NC(C)=O)CC1 + [H] | 394.2
- acetoxy: CC(=O)NN1CCC(OC(C)=O)CC1=O | CC(=O)NN1CCC(OC(C)=O)[CH]C1=O + [H] | 401.2
- nitro: CC(=O)NN1CCC([N+](=O)[O-])CC1=O | CC(=O)NN1CCC([N+](=O)[O-])[CH]C1=O + [H] | 403.0

- fluoro: CC(C)c1nccc(F)n1 | CC(C)c1nc[c]c(F)n1 + [H] | 487.6
- carbamoyl: CC(C)c1nccc(C(N)=O)n1 | CC(C)c1nc[c]c(C(N)=O)n1 + [H] | 489.5
- ethynyl: C#Cc1ccnc(C(C)C)n1 | C#Cc1[c]cnc(C(C)C)n1 + [H] | 482.1
- acetyl: CC(=O)c1ccnc(C(C)C)n1 | CC(=O)c1[c]cnc(C(C)C)n1 + [H] | 487.0
- mercapto: CC(C)c1nccc(S)n1 | CC(C)c1nc[c]c(S)n1 + [H] | 480.8
- ethyl: CCc1ccnc(C(C)C)n1 | CCc1[c]cnc(C(C)C)n1 + [H] | 477.5
- cyclopropyl: CC(C)c1nccc(C2CC2)n1 | CC(C)c1nc[c]c(C2CC2)n1 + [H] | 478.2
- amino: CC(C)c1nccc(N)n1 | CC(C)c1nc[c]c(N)n1 + [H] | 478.0
- nitro: CC(C)c1nccc([N+](=O)[O-])n1 | CC(C)c1nc[c]c([N+](=O)[O-])n1 + [H] | 489.1
- hydroxymethyl: CC(C)c1nccc(CO)n1 | CC(C)c1nc[c]c(CO)n1 + [H] | 479.5
- H: CC(C)c1ncccn1 | CC(C)c1nc[c]cn1 + [H] | 479.0
- chloro: CC(C)c1nccc(Cl)n1 | CC(C)c1nc[c]c(Cl)n1 + [H] | 485.0
- carboxy: CC(C)c1nccc(C(=O)O)n1 | CC(C)c1nc[c]c(C(=O)O)n1 + [H] | 490.3
- bromo: CC(C)c1nccc(Br)n1 | CC(C)c1nc[c]c(Br)n1 + [H] | 484.1
- methoxy: COc1ccnc(C(C)C)n1 | COc1[c]cnc(C(C)C)n1 + [H] | 485.0
- formyl: CC(C)c1nccc(C=O)n1 | CC(C)c1nc[c]c(C=O)n1 + [H] | 487.2
- cyano: CC(C)c1nccc(C#N)n1 | CC(C)c1nc[c]c(C#N)n1 + [H] | 485.1
- tert-butyl: CC(C)c1nccc(C(C)(C)C)n1 | CC(C)c1nc[c]c(C(C)(C)C)n1 + [H] | 473.7
- vinyl: C=Cc1ccnc(C(C)C)n1 | C=Cc1[c]cnc(C(C)C)n1 + [H] | 478.2
- trifluoromethyl: CC(C)c1nccc(C(F)(F)F)n1 | CC(C)c1nc[c]c(C(F)(F)F)n1 + [H] | 485.0

Deprotonation enthalpy:

substituent: molecule | product | deprotonation enthalpy (kJ/mol)
- methylthio: C=CCC(=O)N(C)CSC | C=C[CH-]C(=O)N(C)CSC | 1499.7
- cyclopropyl: C=CCC(=O)N(C)CC1CC1 | C=C[CH-]C(=O)N(C)CC1CC1 | 1503.8
- tert-butyl: C=CCC(=O)N(C)CC(C)(C)C | C=C[CH-]C(=O)N(C)CC(C)(C)C | 1505.1
- hydroxymethyl: C=CCC(=O)N(C)CCO | C=C[CH-]C(=O)N(C)CCO | 1466.6
- cyano: C=CCC(=O)N(C)CC#N | C=C[CH-]C(=O)N(C)CC#N | 1463.2
- acetoxy: C=CCC(=O)N(C)COC(C)=O | C=C[CH-]C(=O)N(C)COC(C)=O | 1473.8
- hydroxy: C=CCC(=O)N(C)CO | C=C[CH-]C(=O)N(C)CO | 1473.8
- benzyl: C=CCC(=O)N(C)CCc1ccccc1 | C=C[CH-]C(=O)N(C)CCc1ccccc1 | 1498.6
- methylsulfonyl: C=CCC(=O)N(C)CS(C)(=O)=O | C=C[CH-]C(=O)N(C)CS(C)(=O)=O | 1444.8
- acetyl: C=CCC(=O)N(C)CC(C)=O | C=C[CH-]C(=O)N(C)CC(C)=O | 1492.6
- methoxycarbonyl: C=CCC(=O)N(C)CC(=O)OC | C=C[CH-]C(=O)N(C)CC(=O)OC | 1494.4
- formyl: C=CCC(=O)N(C)CC=O | C=C[CH-]C(=O)N(C)CC=O | 1478.1
- carbamoyl: C=CCC(=O)N(C)CC(N)=O | C=C[CH-]C(=O)N(C)CC(N)=O | 1460.5
- vinyl: C=CCC(=O)N(C)CC=C | C=C[CH-]C(=O)N(C)CC=C | 1500.6
- amino: C=CCC(=O)N(C)CN | C=C[CH-]C(=O)N(C)CN | 1499.1
- carboxy: C=CCC(=O)N(C)CC(=O)O | C=C[CH-]C(=O)N(C)CC(=O)O | 1427.0
- mercapto: C=CCC(=O)N(C)CS | C=C[CH-]C(=O)N(C)CS | 1487.8
- acetamido: C=CCC(=O)N(C)CNC(C)=O | C=C[CH-]C(=O)N(C)CNC(C)=O | 1471.0
- isopropyl: C=CCC(=O)N(C)CC(C)C | C=C[CH-]C(=O)N(C)CC(C)C | 1502.2
- ethyl: C=CCC(=O)N(C)CCC | C=C[CH-]C(=O)N(C)CCC | 1507.1